**Calculated isomers (gas phase, 298.15 K)**

**C8H12 (±0.18 kcal/mol)**

isomer: enthalpy above the lowest of these (kcal/mol)
- C=CC/C=C/CC=C: 0.0
- C=CC/C=C\CC=C: 1.2

**C6H11BrO2 (±0.4 kcal/mol)**

- COC(=O)CC(C)(C)Br: 0.0
- COC(=O)CCCCBr: 3.9
- CC(C)CC(=O)[C@@H](O)Br: 8.5